## Geometry and vibrations, computed (gas phase, Å, at the energy minimum)

### C[S@@](=O)[C@@H](Nc1ccc(N)cc1)C(=O)O, C9H12N2O3S

Harmonic vibrations (cm^-1): 25, 56, 65, 97, 114, 142, 189, 236, 242, 254, 271, 285, 303, 346, 354, 373, 402, 418, 493, 518, 551, 599, 644, 659, 671, 702, 723, 725, 798, 812, 823, 833, 846, 872, 929, 931, 953, 956, 998, 1028, 1048, 1097, 1148, 1182, 1188, 1205, 1251, 1282, 1302, 1314, 1330, 1354, 1366, 1455, 1459, 1469, 1473, 1547, 1562, 1646, 1661, 1683, 1829, 3046, 3051, 3157, 3163, 3170, 3174, 3186, 3204, 3376, 3533, 3560, 3659
Zero-point energy: 552.5 kJ/mol
Entropy at 298.15 K (vibrations below 60 cm^-1 counted as 60): 508.5 J/(mol K)
Rotational constants (GHz): 1.077, 0.282, 0.245

27
C[S@@](=O)[C@@H](Nc1ccc(N)cc1)C(=O)O
C 2.401 1.143 1.316
H -0.612 -2.764 -0.671
H 0.156 1.444 -0.384
H -1.217 0.664 -4.754
S 1.596 0.485 2.770
H -0.386 -1.743 1.374
H 3.429 1.354 1.599
C -1.016 -0.259 3.112
C -0.111 0.561 -0.947
C -0.197 -0.685 -0.335
C -0.039 0.126 1.990
H 1.894 2.063 1.033
H -0.297 1.687 -2.758
H -0.321 1.205 4.108
C -0.541 -1.784 -1.127
O -1.075 0.573 4.142
C -0.719 -0.388 -3.094
H -1.059 -2.510 -3.067
O 1.325 1.660 3.665
O -1.690 -1.250 3.029
H 2.369 0.399 0.523
N -0.915 -0.255 -4.476
H -0.369 1.081 1.571
N 0.084 -0.914 1.031
C -0.372 0.705 -2.308
C -0.796 -1.640 -2.479
H -1.524 -0.957 -4.865

### C[S@@](=O)[C@@H](Nc1ccc([N+](=O)[O-])cc1)C(=O)O, C9H10N2O5S

Harmonic vibrations (cm^-1): 29, 45, 59, 74, 95, 100, 116, 178, 228, 230, 255, 267, 293, 315, 324, 344, 378, 425, 431, 498, 518, 544, 594, 622, 648, 668, 699, 708, 726, 765, 795, 825, 832, 851, 857, 880, 924, 953, 977, 989, 996, 1026, 1054, 1128, 1138, 1181, 1185, 1206, 1255, 1294, 1324, 1334, 1338, 1372, 1385, 1442, 1454, 1462, 1473, 1536, 1558, 1587, 1652, 1659, 1831, 3046, 3058, 3158, 3161, 3188, 3216, 3234, 3235, 3384, 3535
Zero-point energy: 515.3 kJ/mol
Entropy at 298.15 K (vibrations below 60 cm^-1 counted as 60): 535.8 J/(mol K)
Rotational constants (GHz): 0.986, 0.187, 0.169

27
C[S@@](=O)[C@@H](Nc1ccc([N+](=O)[O-])cc1)C(=O)O
C -0.399 3.043 -0.124
O -1.196 3.442 -3.560
O 0.396 -4.116 0.884
C -1.534 -2.483 0.152
H 1.134 -1.658 -0.087
C -0.062 2.042 0.765
C -0.621 2.714 -1.455
C 0.900 -1.528 0.973
C -0.167 0.409 -1.008
H -0.684 1.191 -2.947
H -2.340 -3.199 0.293
O 2.697 -3.005 1.676
S -0.295 -2.880 1.376
O 2.669 -0.925 2.456
H -0.083 -0.602 -1.375
C 0.060 0.711 0.338
H 0.114 2.282 1.805
H -0.491 4.069 0.195
H 2.049 -3.611 1.250
H 0.832 0.130 2.112
H -1.895 -1.470 0.318
H -1.097 -2.605 -0.837
N 0.370 -0.250 1.296
C 2.181 -1.792 1.785
N -0.982 3.767 -2.400
O -1.050 4.912 -1.975
C -0.507 1.412 -1.906